**Reaction thermochemistry, computed (gas phase, 298.15 K, ±0.02 to 0.04 eV)**

reaction	heat of reaction (eV)	ΔG (eV)
Cc1ncccn1 + O[N+](=O)[O-] -> Cc1nccc([N+](=O)[O-])n1 + O	-1.177	-1.123
Cc1ncccn1 + O[N+](=O)[O-] -> Cc1ncc([N+](=O)[O-])cn1 + O	-1.157	-1.107
Cc1ncccn1 + ClCl -> Cc1ncc(Cl)cn1 + Cl	-1.195	-1.177
Cc1ncccn1 + ClCl -> Cc1nccc(Cl)n1 + Cl	-1.345	-1.324
C=C(C=CC(=O)O)c1ccco1 + O -> C=C(CC(O)C(=O)O)c1ccco1	-0.334	0.169
C=C(C=CC(=O)O)c1ccco1 + [H][H] -> CC(C=CC(=O)O)c1ccco1	-1.064	-0.707
C=C(C=CC(=O)O)c1ccco1 + CN -> C=C(C=CC(=O)NC)c1ccco1 + O	-0.285	-0.270
C=C(C=CC(=O)O)c1ccco1 + O -> O=C(O)C=CC(CO)c1ccco1	-0.129	0.349
O=C(CS)SCO + OO -> O=C(CS)S(=O)CO + O	-1.833	-1.772
O=C(CS)SCO + C -> CC(=O)SCO + CS	0.054	-0.054
O=C(CS)SCO -> O=CSC(=O)CS + [H][H]	0.815	0.408
O=C(CS)SCO + ClCl -> O=C(SCO)C(S)Cl + Cl	-1.091	-1.057
O=C(CF)OC[N+](=O)[O-] + ClCl -> O=C(OC[N+](=O)[O-])C(F)Cl + Cl	-1.124	-1.088
O=C(CF)OC[N+](=O)[O-] + C -> CC(=O)OC[N+](=O)[O-] + CF	-0.046	-0.109
O=C(CF)OC[N+](=O)[O-] + ClCl -> O=C(CF)OC(Cl)[N+](=O)[O-] + Cl	-0.974	-0.948
O=C(CF)OC[N+](=O)[O-] + 3 [H][H] -> NCOC(=O)CF + 2 O	-4.839	-4.715
CCCC(=O)Nc1cccc(S(C)(=O)=O)c1 + O[N+](=O)[O-] -> CCCC(=O)Nc1cc([N+](=O)[O-])cc(S(C)(=O)=O)c1 + O	-1.203	-1.137
CCCC(=O)Nc1cccc(S(C)(=O)=O)c1 + C -> CC + CCC(=O)Nc1cccc(S(C)(=O)=O)c1	0.126	0.063
CCCC(=O)Nc1cccc(S(C)(=O)=O)c1 + O -> CCCC(=O)O + CS(=O)(=O)c1cccc(N)c1	0.054	-0.034
CCCC(=O)Nc1cccc(S(C)(=O)=O)c1 + ClCl -> CCCC(=O)Nc1cc(Cl)cc(S(C)(=O)=O)c1 + Cl	-1.226	-1.200
Nc1ccc2ccc(C(=O)O)nc2c1 + CN -> CNC(=O)c1ccc2ccc(N)cc2n1 + O	-0.386	-0.373
Nc1ccc2ccc(C(=O)O)nc2c1 + O[N+](=O)[O-] -> Nc1ccc2ccc(C(=O)O)nc2c1[N+](=O)[O-] + O	-1.117	-1.047
Nc1ccc2ccc(C(=O)O)nc2c1 + CO -> COC(=O)c1ccc2ccc(N)cc2n1 + O	-0.041	-0.001
Nc1ccc2ccc(C(=O)O)nc2c1 + O[N+](=O)[O-] -> Nc1ccc2c([N+](=O)[O-])cc(C(=O)O)nc2c1 + O	-1.043	-0.987